Computed heats of reaction (isolated molecules, 298.15 K, ±0.7 kcal/mol)

reaction: type | heat of reaction (kcal/mol)
- O=C(O)C1COC(O)C1 ⇌ O=C(O)C1C=COC1 + water, O: loss of water | 16.0
- O=C(O)C1COC(O)C1 + methanol, CO ⇌ COC(=O)C1COC(O)C1 + water, O: esterification with methanol | -5.4
- O=C(O)C1COC(O)C1 ⇌ OC1CCCO1 + carbon dioxide, O=C=O: loss of carbon dioxide | -6.0
- O=C(O)C1COC(O)C1 + chlorine, ClCl ⇌ O=C(O)C1COC(O)(Cl)C1 + hydrogen chloride, Cl: chlorination of a saturated carbon | -33.4
- O=C(O)C1COC(O)C1 + methane, C ⇌ CC1COC(O)C1 + formic acid, O=CO: exchange of groups with methane | 8.8
- O=C(O)C1COC(O)C1 + chlorine, ClCl ⇌ O=C(O)C1CC(O)OC1Cl + hydrogen chloride, Cl: chlorination of a saturated carbon | -32.1
- O=C(O)C1COC(O)C1 ⇌ O=C1CC(C(=O)O)CO1 + hydrogen, [H][H]: loss of hydrogen from the alcohol | 5.3
- O=C(O)C1COC(O)C1 + methylamine, CN ⇌ CNC(=O)C1COC(O)C1 + water, O: condensation of the acid with methylamine | -7.9
- [N-]=[N+]=Nc1ccc(Br)cc1 + acetylene, C#C ⇌ Brc1ccc(-n2ccnn2)cc1: addition of acetylene to the azide | -62.7
- [N-]=[N+]=Nc1ccc(Br)cc1 + chlorine, ClCl ⇌ [N-]=[N+]=Nc1ccc(Br)c(Cl)c1 + hydrogen chloride, Cl: chlorination of the aromatic ring | -26.8
- [N-]=[N+]=Nc1ccc(Br)cc1 + hydrogen, [H][H] ⇌ Nc1ccc(Br)cc1 + nitrogen, N#N: reduction of the azide with hydrogen | -78.8
- [N-]=[N+]=Nc1ccc(Br)cc1 + nitric acid, O[N+](=O)[O-] ⇌ [N-]=[N+]=Nc1ccc(Br)c([N+](=O)[O-])c1 + water, O: nitration of the aromatic ring with nitric acid | -22.2
- [N-]=[N+]=Nc1ccc(Br)cc1 + chlorine, ClCl ⇌ [N-]=[N+]=Nc1ccc(Br)cc1Cl + hydrogen chloride, Cl: chlorination of the aromatic ring | -25.3
- [N-]=[N+]=Nc1ccc(Br)cc1 + nitric acid, O[N+](=O)[O-] ⇌ [N-]=[N+]=Nc1ccc(Br)cc1[N+](=O)[O-] + water, O: nitration of the aromatic ring with nitric acid | -22.2
- [N-]=[N+]=Nc1ccc(Br)cc1 + hydrogen chloride, Cl ⇌ [N-]=[N+]=Nc1ccc(Cl)cc1 + hydrogen bromide, Br: exchange of bromine for chlorine | 1.1
- ClCCc1cccc(Br)c1 + nitric acid, O[N+](=O)[O-] ⇌ O=[N+]([O-])c1ccc(CCCl)cc1Br + water, O: nitration of the aromatic ring with nitric acid | -23.1
- ClCCc1cccc(Br)c1 + hydrogen chloride, Cl ⇌ ClCCc1cccc(Cl)c1 + hydrogen bromide, Br: exchange of bromine for chlorine | 1.1
- ClCCc1cccc(Br)c1 + chlorine, ClCl ⇌ ClC(Cl)Cc1cccc(Br)c1 + hydrogen chloride, Cl: chlorination of a saturated carbon | -27.1
- ClCCc1cccc(Br)c1 ⇌ C=Cc1cccc(Br)c1 + hydrogen chloride, Cl: loss of hydrogen chloride | 12.8
- ClCCc1cccc(Br)c1 + chlorine, ClCl ⇌ ClCC(Cl)c1cccc(Br)c1 + hydrogen chloride, Cl: chlorination of a saturated carbon | -28.3
- ClCCc1cccc(Br)c1 + water, O ⇌ OCCc1cccc(Br)c1 + hydrogen chloride, Cl: exchange of chlorine for hydroxyl | 5.3
- ClCCc1cccc(Br)c1 + methane, C ⇌ chloroethane, CCCl + Cc1cccc(Br)c1: exchange of groups with methane | 2.4
- ClCCc1cccc(Br)c1 + chlorine, ClCl ⇌ ClCCc1ccc(Cl)c(Br)c1 + hydrogen chloride, Cl: chlorination of the aromatic ring | -27.0
- CC=CCCc1ccccc1 + water, O ⇌ CCC(O)CCc1ccccc1: addition of water to the C=C bond | -10.1
- CC=CCCc1ccccc1 + bromine, BrBr ⇌ CC(Br)C(Br)CCc1ccccc1: addition of bromine to the C=C bond | -31.3
- CC=CCCc1ccccc1 + methane, C ⇌ CC=CCC + toluene, Cc1ccccc1: exchange of groups with methane | 3.1
- CC=CCCc1ccccc1 + hydrogen chloride, Cl ⇌ CCC(Cl)CCc1ccccc1: addition of hydrogen chloride to the C=C bond | -16.8
- CC=CCCc1ccccc1 + chlorine, ClCl ⇌ ClCC=CCCc1ccccc1 + hydrogen chloride, Cl: chlorination of a saturated carbon | -28.0
- CC=CCCc1ccccc1 + hydrogen bromide, Br ⇌ CCC(Br)CCc1ccccc1: addition of hydrogen bromide to the C=C bond | -18.7
- CC=CCCc1ccccc1 + methane, C ⇌ C=CCCc1ccccc1 + ethane, CC: exchange of groups with methane | 5.2
- CC=CCCc1ccccc1 + nitric acid, O[N+](=O)[O-] ⇌ CC=CCCc1ccccc1[N+](=O)[O-] + water, O: nitration of the aromatic ring with nitric acid | -29.5